Computed tautomeric equilibria (gas phase, 298.15 K, ±0.014 to 0.04 eV)

| tautomer A | tautomer B | ΔH (A to B) (eV) | ΔG (A to B) (eV) | B at equilibrium (%) |
| --- | --- | --- | --- | --- |
| NCC1C=C(C=O)C=CC1=S | NCc1cc(C=O)ccc1S | -1.131 | -1.112 | >99 |
| NCC1=CC(C=O)C=CC1=S | NCc1cc(C=O)ccc1S | -1.256 | -1.217 | >99 |
| NCC1=CC(=CO)C=CC1=S | NCc1cc(C=O)ccc1S | -0.918 | -0.911 | >99 |
| C=C(O)CC(=O)O | CC(O)=CC(=O)O | -0.566 | -0.549 | >99 |
| CC(=O)CC(=O)O | CC(O)=CC(=O)O | -0.138 | -0.084 | 96 |
| C=C(O)C=C(O)O | CC(O)=CC(=O)O | -1.329 | -1.311 | >99 |
| CC(=O)C=C(O)O | CC(O)=CC(=O)O | -0.435 | -0.417 | >99 |
| C=C(O)OC(C)OC(C)=O | CC(=O)OC(C)OC(C)=O | -1.038 | -1.096 | >99 |
| C=C(O)OC(C)OC(=C)O | CC(=O)OC(C)OC(C)=O | -2.233 | -2.290 | >99 |
| C=C(O)CC(=O)c1cccc(Cl)c1 | CC(=O)CC(=O)c1cccc(Cl)c1 | -0.490 | -0.524 | >99 |
| CC(O)=CC(=O)c1cccc(Cl)c1 | CC(=O)CC(=O)c1cccc(Cl)c1 | 0.155 | 0.124 | <1 |
| CC(=O)C=C(O)c1cccc(Cl)c1 | CC(=O)CC(=O)c1cccc(Cl)c1 | 0.140 | 0.126 | <1 |
| C=C(O)C=C(O)c1cccc(Cl)c1 | CC(=O)CC(=O)c1cccc(Cl)c1 | -0.653 | -0.680 | >99 |
| C=C(Br)CC=NC(C)=O | C=C(Br)C=CNC(C)=O | -0.458 | -0.455 | >99 |
| C=C(Br)C=CNC(=C)O | C=C(Br)C=CNC(C)=O | -1.033 | -1.052 | >99 |
| C=C(O)N=CC=C(C)Br | C=C(Br)C=CNC(C)=O | -0.811 | -0.842 | >99 |
| C=C(Br)C=CN=C(C)O | C=C(Br)C=CNC(C)=O | -0.469 | -0.480 | >99 |
| C=C(O)Oc1ccncc1S | CC(=O)Oc1ccncc1S | -1.083 | -1.081 | >99 |
| CC(=O)OC1C=CN=CC1=S | CC(=O)Oc1ccncc1S | -1.326 | -1.329 | >99 |
| C=C(O)OC1C=CN=CC1=S | CC(=O)Oc1ccncc1S | -2.473 | -2.508 | >99 |
| OC=C1CC1Oc1cccc2ncncc12 | O=CC1CC1Oc1cccc2ncncc12 | -0.906 | -0.909 | >99 |
| C=C(O)NCCC1CCC(C(=O)Nc2ccccc2C(=O)O)S1 | CC(=O)NCCC1CCC(C(=O)Nc2ccccc2C(=O)O)S1 | -1.347 | -1.290 | >99 |
| CC(O)=NCCC1CCC(C(=O)Nc2ccccc2C(=O)O)S1 | CC(=O)NCCC1CCC(C(=O)Nc2ccccc2C(=O)O)S1 | -0.839 | -0.765 | >99 |